Bonds broken and formed (computed, gas phase, 298.15 K, bond dissociation enthalpies in kJ/mol, ±2 kJ/mol):

CS(=O)(=O)CC(N)=O + C -> CN + CS(=O)(=O)CC=O; broken N-C in CS(=O)(=O)CC(N)=O 433, C-H in C 438; formed N-C in CN 352, C-H in CS(=O)(=O)CC=O 381; ΔH 871 - 733 = 138 kJ/mol